**Computed proton affinities (gas phase, 298.15 K, machine-learned potential, ±0.02 eV)**

**C=CC(OC(C)=N)SC**

{"ion_formed": "C=CC(OC(C)=[NH2+])SC", "atom": "N", "proton_affinity_ev": 9.876}
{"ion_formed": "C=CC(OC(C)=N)[SH+]C", "atom": "S", "proton_affinity_ev": 9.113}

**C=CC(OC(C)=N)[N+](=O)[O-]**

{"ion_formed": "C=CC(OC(C)=[NH2+])[N+](=O)[O-]", "atom": "N", "proton_affinity_ev": 9.287}
{"ion_formed": "C=CC([OH+]C(C)=N)[N+](=O)[O-]", "atom": "O", "proton_affinity_ev": 7.613}